## Calculated enthalpies of isomers (isolated molecules, 298.15 K)

### C14H19NO2 (±1.1 kJ/mol)

{"isomer": "CC(=O)O[C@@H]1CC[C@@H](c2ccc(N)cc2)CC1", "relative_enthalpy_kj_per_mol": 0}
{"isomer": "CC(=O)O[C@@H]1CC[C@H](c2ccc(N)cc2)CC1", "relative_enthalpy_kj_per_mol": 1}

### C16H31NO2 (±1.2 kJ/mol)

{"isomer": "CC[C@H]1CCC[C@@H](C(C)(C)C)[C@](NC)(C(=O)OC)C1", "relative_enthalpy_kj_per_mol": 0}
{"isomer": "CC[C@H]1CCC[C@@H](C(C)(C)C)[C@@](NC)(C(=O)OC)C1", "relative_enthalpy_kj_per_mol": 7}
{"isomer": "CC[C@H]1CCC[C@H](C(C)(C)C)[C@@](NC)(C(=O)OC)C1", "relative_enthalpy_kj_per_mol": 8}
{"isomer": "CC[C@H]1CCC[C@H](C(C)(C)C)[C@](NC)(C(=O)OC)C1", "relative_enthalpy_kj_per_mol": 22}

### C12H9N3O (±1.1 kJ/mol)

{"isomer": "N#CC[C@H]1C(=O)N[C@@H]1c1ccc(C#N)cc1", "relative_enthalpy_kj_per_mol": 0}
{"isomer": "N#CC[C@H]1C(=O)N[C@H]1c1ccc(C#N)cc1", "relative_enthalpy_kj_per_mol": 1}

### C11H13NO2S (±3 kJ/mol)

{"isomer": "CSCOC(=O)/C=C/c1ccc(N)cc1", "relative_enthalpy_kj_per_mol": 0}
{"isomer": "COC(CS)(OC)c1ccc(C#N)cc1", "relative_enthalpy_kj_per_mol": 78}
{"isomer": "CS(=O)(=O)/C=C/C=C/c1ccc(N)cc1", "relative_enthalpy_kj_per_mol": 85}
{"isomer": "C=C[C@H](NC(C)=O)O/C=C\\c1cccs1", "relative_enthalpy_kj_per_mol": 85}
{"isomer": "C=C[C@H](N/C=C\\C(=O)OC)c1cccs1", "relative_enthalpy_kj_per_mol": 86}
{"isomer": "C[S@](=O)/C=C/C(=O)Cc1ccc(N)cc1", "relative_enthalpy_kj_per_mol": 110}
{"isomer": "Cc1ccc(/N=C/C=C/S(C)(=O)=O)cc1", "relative_enthalpy_kj_per_mol": 110}
{"isomer": "C=C[C@H](N/C=C\\OC(C)=O)c1cccs1", "relative_enthalpy_kj_per_mol": 114}
{"isomer": "C[S@](=O)[C@H](C=O)/C=C/c1ccc(N)cc1", "relative_enthalpy_kj_per_mol": 121}
{"isomer": "CS(=O)(=O)C=C=CCc1ccc(N)cc1", "relative_enthalpy_kj_per_mol": 159}
{"isomer": "COc1ccc(/N=C/C=C/[S@](C)=O)cc1", "relative_enthalpy_kj_per_mol": 210}
{"isomer": "C=C[C@H](O/C=C/[S@@](C)=O)c1ccncc1", "relative_enthalpy_kj_per_mol": 235}

### C8H9F3O4 (±1 kJ/mol)

{"isomer": "C=C[C@H](OC(=O)C[C@H]1CO1)OC(F)(F)F", "relative_enthalpy_kj_per_mol": 0}
{"isomer": "C=C[C@H](OC(=O)C[C@@H]1CO1)OC(F)(F)F", "relative_enthalpy_kj_per_mol": 0}

### C9H12F2N6O3S (±1.3 kJ/mol)

{"isomer": "O=S(=O)(NC(F)(F)N1CCNC1)c1cc(/C=N/O)ncn1", "relative_enthalpy_kj_per_mol": 0}
{"isomer": "O=S(=O)(NC(F)(F)N1CCNC1)c1cc(/C=N\\O)ncn1", "relative_enthalpy_kj_per_mol": 8}

### C4H7BrF3NO (±1.9 kJ/mol)

{"isomer": "N[C@H](Br)CCOC(F)(F)F", "relative_enthalpy_kj_per_mol": 0}
{"isomer": "NC[C@H](CBr)OC(F)(F)F", "relative_enthalpy_kj_per_mol": 21}
{"isomer": "NC[C@H](Br)COC(F)(F)F", "relative_enthalpy_kj_per_mol": 23}

### C7H7N3O2 (±0.9 kJ/mol)

{"isomer": "CC(=O)c1ccnc(/C=N\\O)n1", "relative_enthalpy_kj_per_mol": 0}
{"isomer": "CC(=O)c1ccnc(/C=N/O)n1", "relative_enthalpy_kj_per_mol": 1}